**Calculated acidities of CC(C)CSCC#N (isolated molecules, 298.15 K, ±0.02 eV)**

ion formed: atom | deprotonation enthalpy (eV)
CC(C)CS[CH-]C#N: C | 15.433